**Electron affinities of radicals (calculated, gas phase, 298.15 K, ±0.6 kcal/mol)**

radical,anion,electron affinity (kcal/mol)
CCOCOC[CH]C(=O)O,CCOCOC[CH-]C(=O)O,48.5
CCOCOCCC([O])=O,CCOCOCCC(=O)[O-],80.3
CCOCOCc1ccc([NH])cc1,CCOCOCc1ccc([NH-])cc1,41.9
COC(=O)[CH]OCOCCC(=O)O,COC(=O)[CH-]OCOCCC(=O)O,51.3
COC(=O)COCOC[CH]C(=O)O,COC(=O)COCOC[CH-]C(=O)O,52.1
COC(=O)COCOCCC([O])=O,COC(=O)COCOCCC(=O)[O-],84.3
COC(=O)[CH]OCOCCc1ccccc1,COC(=O)[CH-]OCOCCc1ccccc1,37.5